Geometry, computed (isolated molecules, Å, at the energy minimum):

C[C@@H]1C[C@H]1/N=C\c1ccc2ccc(P(C)C)c(OC(F)(F)F)c2c1, C18H19F3NOP:

Rotational constants (GHz): 0.352, 0.155, 0.119

43
C18H19F3NOP
C 0.21 -2.23 -0.30
F -1.03 -1.77 -0.48
H 1.80 2.20 3.42
H 5.11 -0.76 2.51
C 4.65 -1.74 2.60
H 4.23 -1.86 3.59
C 1.31 -0.34 0.58
C -2.09 2.66 -1.52
C 0.52 0.83 0.56
H -2.57 -1.38 -2.81
C -4.33 -0.10 -2.36
C 4.33 -1.55 -0.17
H -2.71 0.19 -0.89
C -0.97 3.20 0.63
H 0.07 3.65 2.44
C 0.70 1.76 1.62
H 4.77 -0.55 -0.04
H 3.23 0.22 3.29
H -5.68 -0.70 -0.78
O 1.15 -1.27 -0.46
C -0.07 2.94 1.64
H -4.98 0.56 -2.91
H -5.59 -1.84 -2.13
P 3.37 -2.06 1.32
H -1.55 4.12 0.64
C -3.08 0.55 -1.84
N -2.91 1.93 -2.16
C 1.67 1.49 2.61
C 2.47 0.38 2.54
H -4.27 -1.74 -0.97
H 5.42 -2.50 2.47
H -2.08 3.71 -1.79
H -0.51 0.45 -1.30
C 2.32 -0.57 1.49
C -3.02 -0.41 -3.01
H -2.81 0.02 -3.97
F 0.24 -2.79 0.91
C -5.01 -1.15 -1.51
C -0.41 1.13 -0.46
H 3.68 -1.55 -1.04
H 5.13 -2.27 -0.33
C -1.15 2.28 -0.43
F 0.43 -3.16 -1.21

O=CC(=O)CC(=O)O, C4H4O4:

Rotational constants (GHz): 3.230, 1.570, 1.305

12
C4H4O4
H 2.22 -1.45 -1.60
C -0.62 0.89 0.67
H -1.50 -0.02 2.49
O -0.58 1.98 1.17
H -0.87 0.09 -1.31
C -0.09 0.55 -0.70
C -1.30 -0.24 1.43
O 1.56 -0.73 0.47
H 0.25 1.46 -1.19
O 1.48 -0.85 -1.77
C 1.06 -0.41 -0.57
O -1.62 -1.27 0.90

CC(C)(C)/C=C(\O)CC#N, C8H13NO:

Rotational constants (GHz): 1.991, 0.814, 0.665

23
C8H13NO
H -2.40 -1.17 0.12
H 3.43 -0.90 0.34
H -2.14 1.49 -1.34
C 0.24 -0.55 0.14
C 1.48 -0.33 -0.29
H 2.98 -1.50 -1.25
C -0.64 1.67 0.95
H -0.43 1.39 1.98
H -1.50 2.34 0.94
C 2.61 -1.33 -0.24
H -3.01 0.39 0.69
C 2.23 -2.61 0.35
N 1.93 -3.62 0.82
O 1.96 0.82 -0.85
C -2.15 -0.28 0.69
H -1.96 -0.58 1.72
C -0.93 0.43 0.10
H 0.04 -1.52 0.55
H -1.50 -0.04 -1.94
H 1.26 1.46 -0.90
H 0.22 2.24 0.59
C -1.27 0.84 -1.34
H -0.46 1.37 -1.84

NC(=O)c1ccc(S(=O)(=O)CCl)c([C@@H](F)B(O)O)n1, C8H9BClFN2O5S:

Rotational constants (GHz): 0.375, 0.259, 0.188

28
C8H9BClFN2O5S
S -2.15 1.32 -0.84
C -2.61 0.30 -2.24
O -0.64 -2.01 3.08
B -1.23 -1.14 2.23
H -3.66 0.54 -2.43
H 0.16 2.74 -1.44
C 2.14 0.36 -0.11
H -1.95 -1.34 0.12
O -1.96 -0.13 2.73
H 2.62 2.21 -1.04
O -2.22 2.69 -1.23
C -0.47 0.90 -0.53
C 0.49 1.83 -0.96
H -2.40 0.39 2.04
Cl -1.64 0.66 -3.65
F -0.41 -2.59 0.43
H -0.16 -2.69 2.61
H -2.50 -0.74 -1.96
O -2.97 0.83 0.25
C 3.59 0.02 0.14
H 4.73 -1.45 0.94
H 3.00 -1.73 0.99
C -0.07 -0.28 0.10
N 1.23 -0.53 0.31
O 4.47 0.79 -0.20
C -1.00 -1.34 0.65
C 1.82 1.55 -0.74
N 3.79 -1.16 0.74